Computed conformers (isolated molecules, atoms numbered as in the SMILES, hydrogens last, from a machine-learned potential, ±0.004 eV)

NC[C@@]12CC[C@]1(CCc1cnsn1)[C@@H](F)[C@@](Cl)(C(F)F)C2:

{"conformer": "1", "shape": "H22-N1-C2-C3 -173°; N1-C2-C3-C4 67°; C5-C6-C7-C8 -80°; C6-C7-C8-C9 58°; C7-C8-C9-C10 81°", "energy_above_the_lowest_ev": 0.000}
{"conformer": "2", "shape": "H22-N1-C2-C3 -93°; N1-C2-C3-C4 -45°; C5-C6-C7-C8 -82°; C6-C7-C8-C9 58°; C7-C8-C9-C10 81°", "energy_above_the_lowest_ev": 0.029}
{"conformer": "3", "shape": "H22-N1-C2-C3 69°; N1-C2-C3-C4 68°; C5-C6-C7-C8 -67°; C6-C7-C8-C9 -80°; C7-C8-C9-C10 116°", "energy_above_the_lowest_ev": 0.074}
{"conformer": "4", "shape": "H22-N1-C2-C3 -66°; N1-C2-C3-C4 74°; C5-C6-C7-C8 -72°; C6-C7-C8-C9 177°; C7-C8-C9-C10 90°", "energy_above_the_lowest_ev": 0.074}
{"conformer": "5", "shape": "H22-N1-C2-C3 61°; N1-C2-C3-C4 70°; C5-C6-C7-C8 -71°; C6-C7-C8-C9 174°; C7-C8-C9-C10 81°", "energy_above_the_lowest_ev": 0.116}

NC[C@@]12CC[C@@H]1SCS2:

{"conformer": "1", "shape": "H10-N1-C2-C3 58°; N1-C2-C3-C4 -164°", "energy_above_the_lowest_ev": 0.000}
{"conformer": "2", "shape": "H10-N1-C2-C3 -172°; N1-C2-C3-C4 72°", "energy_above_the_lowest_ev": 0.044}
{"conformer": "3", "shape": "H10-N1-C2-C3 -160°; N1-C2-C3-C4 -47°", "energy_above_the_lowest_ev": 0.053}
{"conformer": "4", "shape": "H10-N1-C2-C3 175°; N1-C2-C3-C4 -165°", "energy_above_the_lowest_ev": 0.056}
{"conformer": "5", "shape": "H10-N1-C2-C3 -85°; N1-C2-C3-C4 -55°", "energy_above_the_lowest_ev": 0.084}

NC[C@@]12CC[C@H]1SCS2:

{"conformer": "1", "shape": "H10-N1-C2-C3 -175°; N1-C2-C3-C4 74°", "energy_above_the_lowest_ev": 0.000}
{"conformer": "2", "shape": "H10-N1-C2-C3 -57°; N1-C2-C3-C4 -175°", "energy_above_the_lowest_ev": 0.049}
{"conformer": "3", "shape": "H10-N1-C2-C3 162°; N1-C2-C3-C4 -46°", "energy_above_the_lowest_ev": 0.080}
{"conformer": "4", "shape": "H10-N1-C2-C3 158°; N1-C2-C3-C4 71°", "energy_above_the_lowest_ev": 0.117}
{"conformer": "5", "shape": "H10-N1-C2-C3 90°; N1-C2-C3-C4 -37°", "energy_above_the_lowest_ev": 0.146}

NC[C@@]12CCC[C@@]1(C(=O)NC1CCC1)SCC2:

{"conformer": "1", "shape": "H18-N1-C2-C3 167°; N1-C2-C3-C4 73°; C6-C7-C8-O9 -38°; C7-C8-N10-C11 -175°; C8-N10-C11-C12 84°", "energy_above_the_lowest_ev": 0.000}
{"conformer": "2", "shape": "H18-N1-C2-C3 169°; N1-C2-C3-C4 75°; C6-C7-C8-O9 -41°; C7-C8-N10-C11 -179°; C8-N10-C11-C12 -90°", "energy_above_the_lowest_ev": 0.008}
{"conformer": "3", "shape": "H18-N1-C2-C3 -54°; N1-C2-C3-C4 74°; C6-C7-C8-O9 -37°; C7-C8-N10-C11 -175°; C8-N10-C11-C12 -168°", "energy_above_the_lowest_ev": 0.020}
{"conformer": "4", "shape": "H18-N1-C2-C3 -55°; N1-C2-C3-C4 72°; C6-C7-C8-O9 -36°; C7-C8-N10-C11 -178°; C8-N10-C11-C12 -172°", "energy_above_the_lowest_ev": 0.075}

NC[C@@]12CCC[C@]1(C(=O)NC1CCC1)SCC2:

{"conformer": "1", "shape": "H18-N1-C2-C3 60°; N1-C2-C3-C4 -54°; C6-C7-C8-O9 30°; C7-C8-N10-C11 -178°; C8-N10-C11-C12 -111°; hydrogen bond N1-H···O9 2.09 Å", "energy_above_the_lowest_ev": 0.000}
{"conformer": "2", "shape": "H18-N1-C2-C3 -70°; N1-C2-C3-C4 65°; C6-C7-C8-O9 31°; C7-C8-N10-C11 -179°; C8-N10-C11-C12 -122°", "energy_above_the_lowest_ev": 0.034}
{"conformer": "3", "shape": "H18-N1-C2-C3 60°; N1-C2-C3-C4 62°; C6-C7-C8-O9 31°; C7-C8-N10-C11 178°; C8-N10-C11-C12 164°", "energy_above_the_lowest_ev": 0.060}
{"conformer": "4", "shape": "H18-N1-C2-C3 -75°; N1-C2-C3-C4 72°; C6-C7-C8-O9 32°; C7-C8-N10-C11 -174°; C8-N10-C11-C12 97°", "energy_above_the_lowest_ev": 0.097}
{"conformer": "5", "shape": "H18-N1-C2-C3 -94°; N1-C2-C3-C4 -68°; C6-C7-C8-O9 148°; C7-C8-N10-C11 -171°; C8-N10-C11-C12 101°", "energy_above_the_lowest_ev": 0.127}

NC[C@@]12CCC[C@@H]1[C@@H](Cl)CO2:

{"conformer": "1", "shape": "H12-N1-C2-C3 52°; N1-C2-C3-C4 59°", "energy_above_the_lowest_ev": 0.000}
{"conformer": "2", "shape": "H12-N1-C2-C3 62°; N1-C2-C3-C4 65°", "energy_above_the_lowest_ev": 0.025}
{"conformer": "3", "shape": "H12-N1-C2-C3 61°; N1-C2-C3-C4 173°", "energy_above_the_lowest_ev": 0.039}
{"conformer": "4", "shape": "H12-N1-C2-C3 -58°; N1-C2-C3-C4 -177°", "energy_above_the_lowest_ev": 0.077}
{"conformer": "5", "shape": "H12-N1-C2-C3 -71°; N1-C2-C3-C4 -180°", "energy_above_the_lowest_ev": 0.091}